## Bond lengths and angles (calculated, isolated molecules, atoms numbered as in the SMILES, hydrogens last)

### N#CC[C@@H]1NC(=O)[C@@H]1c1ccc(C#N)cc1

{"bond": "N1#C2", "length_angstrom": 1.156}
{"bond": "C2-C3", "length_angstrom": 1.462}
{"bond": "C3-C4", "length_angstrom": 1.523}
{"bond": "C4-N5", "length_angstrom": 1.458}
{"bond": "N5-C6", "length_angstrom": 1.368}
{"bond": "C6=O7", "length_angstrom": 1.200}
{"bond": "C6-C8", "length_angstrom": 1.543}
{"bond": "C8-C9", "length_angstrom": 1.498}
{"bond": "C9:C10", "length_angstrom": 1.397}
{"bond": "C10:C11", "length_angstrom": 1.385}
{"bond": "C11:C12", "length_angstrom": 1.397}
{"bond": "C12-C13", "length_angstrom": 1.435}
{"bond": "C13#N14", "length_angstrom": 1.158}
{"bond": "C12:C15", "length_angstrom": 1.394}
{"bond": "C15:C16", "length_angstrom": 1.389}
{"bond": "C8-C4", "length_angstrom": 1.566}
{"bond": "C16:C9", "length_angstrom": 1.394}
{"bond": "C3-H17", "length_angstrom": 1.090}
{"bond": "C3-H18", "length_angstrom": 1.090}
{"bond": "C4-H19", "length_angstrom": 1.090}
{"bond": "N5-H20", "length_angstrom": 1.007}
{"bond": "C8-H21", "length_angstrom": 1.090}
{"bond": "C10-H22", "length_angstrom": 1.083}
{"bond": "C11-H23", "length_angstrom": 1.080}
{"bond": "C15-H24", "length_angstrom": 1.080}
{"bond": "C16-H25", "length_angstrom": 1.081}

{"angle": "N1-C2-C3", "value_degrees": 176.7}
{"angle": "C2-C3-C4", "value_degrees": 109.8}
{"angle": "C3-C4-N5", "value_degrees": 114.0}
{"angle": "C3-C4-C8", "value_degrees": 116.6}
{"angle": "N5-C4-C8", "value_degrees": 87.3}
{"angle": "C4-N5-C6", "value_degrees": 96.1}
{"angle": "N5-C6-O7", "value_degrees": 133.1}
{"angle": "N5-C6-C8", "value_degrees": 91.5}
{"angle": "O7-C6-C8", "value_degrees": 135.4}
{"angle": "C6-C8-C9", "value_degrees": 118.3}
{"angle": "C6-C8-C4", "value_degrees": 85.1}
{"angle": "C9-C8-C4", "value_degrees": 118.3}
{"angle": "C8-C9-C10", "value_degrees": 119.3}
{"angle": "C8-C9-C16", "value_degrees": 121.5}

### N#CC[C@@H]1NC(=O)[C@H]1c1ccc(C#N)cc1

{"bond": "N1#C2", "length_angstrom": 1.156}
{"bond": "C2-C3", "length_angstrom": 1.461}
{"bond": "C3-C4", "length_angstrom": 1.524}
{"bond": "C4-N5", "length_angstrom": 1.460}
{"bond": "N5-C6", "length_angstrom": 1.372}
{"bond": "C6=O7", "length_angstrom": 1.200}
{"bond": "C6-C8", "length_angstrom": 1.543}
{"bond": "C8-C9", "length_angstrom": 1.503}
{"bond": "C9:C10", "length_angstrom": 1.397}
{"bond": "C10:C11", "length_angstrom": 1.386}
{"bond": "C11:C12", "length_angstrom": 1.396}
{"bond": "C12-C13", "length_angstrom": 1.435}
{"bond": "C13#N14", "length_angstrom": 1.158}
{"bond": "C12:C15", "length_angstrom": 1.394}
{"bond": "C15:C16", "length_angstrom": 1.389}
{"bond": "C8-C4", "length_angstrom": 1.558}
{"bond": "C16:C9", "length_angstrom": 1.394}
{"bond": "C3-H17", "length_angstrom": 1.090}
{"bond": "C3-H18", "length_angstrom": 1.090}
{"bond": "C4-H19", "length_angstrom": 1.090}
{"bond": "N5-H20", "length_angstrom": 1.007}
{"bond": "C8-H21", "length_angstrom": 1.092}
{"bond": "C10-H22", "length_angstrom": 1.082}
{"bond": "C11-H23", "length_angstrom": 1.080}
{"bond": "C15-H24", "length_angstrom": 1.080}
{"bond": "C16-H25", "length_angstrom": 1.081}

{"angle": "N1-C2-C3", "value_degrees": 176.6}
{"angle": "C2-C3-C4", "value_degrees": 110.5}
{"angle": "C3-C4-N5", "value_degrees": 113.3}
{"angle": "C3-C4-C8", "value_degrees": 116.8}
{"angle": "N5-C4-C8", "value_degrees": 87.6}
{"angle": "C4-N5-C6", "value_degrees": 95.5}
{"angle": "N5-C6-O7", "value_degrees": 132.6}
{"angle": "N5-C6-C8", "value_degrees": 91.5}
{"angle": "O7-C6-C8", "value_degrees": 135.9}
{"angle": "C6-C8-C9", "value_degrees": 116.9}
{"angle": "C6-C8-C4", "value_degrees": 85.1}
{"angle": "C9-C8-C4", "value_degrees": 117.9}
{"angle": "C8-C9-C10", "value_degrees": 119.8}
{"angle": "C8-C9-C16", "value_degrees": 120.7}

### N#CC[C@@H]1NC(=O)[C@H]1c1cccs1

{"bond": "N1#C2", "length_angstrom": 1.156}
{"bond": "C2-C3", "length_angstrom": 1.462}
{"bond": "C3-C4", "length_angstrom": 1.521}
{"bond": "C4-N5", "length_angstrom": 1.460}
{"bond": "N5-C6", "length_angstrom": 1.370}
{"bond": "C6=O7", "length_angstrom": 1.199}
{"bond": "C6-C8", "length_angstrom": 1.546}
{"bond": "C8-C9", "length_angstrom": 1.487}
{"bond": "C9:C10", "length_angstrom": 1.367}
{"bond": "C10:C11", "length_angstrom": 1.424}
{"bond": "C11:C12", "length_angstrom": 1.364}
{"bond": "C12:S13", "length_angstrom": 1.714}
{"bond": "C8-C4", "length_angstrom": 1.558}
{"bond": "S13:C9", "length_angstrom": 1.723}
{"bond": "C3-H14", "length_angstrom": 1.090}
{"bond": "C3-H15", "length_angstrom": 1.090}
{"bond": "C4-H16", "length_angstrom": 1.090}
{"bond": "N5-H17", "length_angstrom": 1.007}
{"bond": "C8-H18", "length_angstrom": 1.091}
{"bond": "C10-H19", "length_angstrom": 1.080}
{"bond": "C11-H20", "length_angstrom": 1.079}
{"bond": "C12-H21", "length_angstrom": 1.077}

{"angle": "N1-C2-C3", "value_degrees": 177.0}
{"angle": "C2-C3-C4", "value_degrees": 110.6}
{"angle": "C3-C4-N5", "value_degrees": 114.5}
{"angle": "C3-C4-C8", "value_degrees": 116.2}
{"angle": "N5-C4-C8", "value_degrees": 87.6}
{"angle": "C4-N5-C6", "value_degrees": 95.6}
{"angle": "N5-C6-O7", "value_degrees": 133.1}
{"angle": "N5-C6-C8", "value_degrees": 91.4}
{"angle": "O7-C6-C8", "value_degrees": 135.4}
{"angle": "C6-C8-C9", "value_degrees": 115.6}
{"angle": "C6-C8-C4", "value_degrees": 85.0}
{"angle": "C9-C8-C4", "value_degrees": 117.6}
{"angle": "C8-C9-C10", "value_degrees": 128.3}
{"angle": "C8-C9-S13", "value_degrees": 120.7}